Bond lengths and angles of CC(C)(C)[C@H](C#N)c1csc(/N=N/C(F)(F)c2n[nH]nc2Cl)n1 (computed, isolated molecules, atoms numbered as in the SMILES, hydrogens last)

bond: length (Å)
C1-C2: 1.525
C2-C3: 1.526
C2-C4: 1.527
C2-C5: 1.562
C5-C6: 1.468
C6#N7: 1.156
C5-C8: 1.506
C8:C9: 1.374
C9:S10: 1.699
S10:C11: 1.718
C11-N12: 1.408
N12=N13: 1.244
N13-C14: 1.472
C14-F15: 1.338
C14-F16: 1.347
C14-C17: 1.492
C17:N18: 1.329
N18:N19: 1.317
N19:N20: 1.325
N20:C21: 1.326
C21-Cl22: 1.696
C11:N23: 1.303
N23:C8: 1.363
C21:C17: 1.403

angle: value (degrees)
C1-C2-C3: 109.9
C1-C2-C4: 109.8
C1-C2-C5: 110.6
C3-C2-C4: 109.2
C3-C2-C5: 109.3
C4-C2-C5: 108.0
C2-C5-C6: 110.3
C2-C5-C8: 114.5
C6-C5-C8: 109.2
C5-C6-N7: 177.7
C5-C8-C9: 125.9
C5-C8-N23: 118.8
C9-C8-N23: 115.3
C8-C9-S10: 110.2